Calculated geometry (isolated molecules, Å, at the energy minimum):

COC[C@](Cl)(CN)CO[C@H]1CC[C@H](F)c2nc(CCO)ccc21, C16H24ClFN2O3

Rotational constants (GHz): 0.426, 0.109, 0.099

47
COC[C@](Cl)(CN)CO[C@H]1CC[C@H](F)c2nc(CCO)ccc21
H -2.049 1.546 -3.513
C 0.124 -0.840 0.972
C -1.620 5.179 -2.615
C -0.198 1.823 -2.544
C -1.083 -0.573 0.109
H 0.007 1.728 -0.414
O -0.728 -0.065 -1.162
N 0.889 -1.906 2.991
H -1.736 0.143 0.618
H 1.642 0.020 -0.279
C 2.445 -0.838 1.529
C -1.482 -2.010 2.438
H -1.665 1.769 -1.008
C -1.843 -1.881 -0.101
H -1.337 5.436 -3.639
C 3.079 -3.378 4.153
H 3.959 -3.656 4.731
H -3.186 -2.720 1.404
H -1.235 -2.489 -0.772
H 0.464 3.734 -1.800
H -0.981 5.734 -1.922
N -0.580 1.712 -4.971
C 3.216 -1.935 3.677
O 1.963 -3.565 4.997
C 1.426 -0.490 0.650
C -0.190 3.344 -2.589
H 0.300 1.281 -5.223
H -1.734 -3.663 1.139
H -1.493 -2.679 3.296
H 3.028 -4.043 3.282
H 3.471 -0.582 1.308
C -2.117 -2.645 1.213
H 4.195 -1.792 3.219
Cl 1.528 1.324 -2.761
H -2.656 5.456 -2.445
H 1.221 -3.152 4.535
H 3.163 -1.283 4.552
O -1.515 3.789 -2.400
H -1.250 1.453 -5.681
H 0.190 3.663 -3.561
H -0.990 0.131 -3.569
C -0.082 -1.560 2.148
F -2.243 -0.884 2.791
C -1.021 1.217 -3.672
H -2.773 -1.660 -0.621
C 2.147 -1.538 2.696
C -0.671 1.346 -1.185

COC[C@](Cl)(CN)CO[C@H]1CC[C@@H](F)c2nc(CCO)ccc21, C16H24ClFN2O3

Rotational constants (GHz): 0.426, 0.116, 0.097

47
COC[C@](Cl)(CN)CO[C@H]1CC[C@@H](F)c2nc(CCO)ccc21
O 0.191 -0.190 1.332
F 1.811 2.781 -1.852
H -1.147 1.363 1.185
N -1.346 -3.224 1.152
C 1.261 -1.763 3.472
H 0.939 2.333 1.910
C 0.472 3.295 0.020
H 1.954 -1.511 2.660
N -0.544 1.464 -3.046
C 2.499 -0.544 5.011
C -0.228 1.011 0.700
H -1.602 -0.912 -5.078
C 0.480 2.944 -1.451
C -0.048 -3.014 1.780
H 1.584 -2.704 3.932
C -1.138 0.325 -3.410
C -1.162 -0.452 -1.136
C -1.455 0.150 -4.871
C -0.246 1.660 -1.754
H 0.594 0.278 -5.520
H 0.071 3.744 -2.067
C -0.684 -0.634 2.352
H 2.824 -1.446 5.537
C -1.456 -0.660 -2.471
H -0.727 0.085 3.173
H 2.407 0.272 5.722
H 0.641 -2.647 1.018
H -1.258 -3.912 0.416
O 1.232 -0.731 4.422
C -0.377 0.707 -5.793
H 0.380 -3.919 2.225
H -0.221 2.353 -4.844
H -0.594 0.415 -6.819
H -0.527 3.651 0.289
Cl -1.247 -2.511 4.152
H -1.928 -1.577 -2.796
H 1.167 4.116 0.184
H 3.249 -0.286 4.257
C -0.542 0.738 -0.754
H 1.792 1.667 0.519
H -1.688 -0.808 1.959
H -1.390 -1.211 -0.397
C -0.117 -1.947 2.866
H -2.394 0.660 -5.099
H -1.994 -3.603 1.832
C 0.839 2.077 0.856
O -0.327 2.117 -5.775

COC[C@](Cl)(CN)CO[C@@H]1CC[C@H](F)c2nc(CCO)ccc21, C16H24ClFN2O3

Rotational constants (GHz): 0.420, 0.119, 0.103

47
COC[C@](Cl)(CN)CO[C@@H]1CC[C@H](F)c2nc(CCO)ccc21
C -2.375 -0.695 1.003
H -0.178 -3.270 -0.627
C 0.467 -2.504 -1.057
H 2.433 0.033 1.052
C 0.317 0.144 1.395
H -2.423 0.339 2.894
C -1.328 -1.750 1.325
H -0.000 5.699 3.831
C 1.071 -1.396 -3.232
H -1.616 3.988 2.329
H -1.323 -1.969 2.397
C -2.141 0.530 1.855
H 2.836 2.373 1.816
O 2.415 -1.668 -2.934
F -2.957 1.562 1.413
C 0.754 2.724 2.237
H 3.078 0.263 -3.291
C 0.055 -1.259 0.916
H 0.898 -1.434 -4.314
H -0.492 4.070 4.298
H -3.139 -2.678 -2.257
H 0.794 -0.399 -2.866
N -0.486 2.239 2.244
H 0.827 -1.922 1.326
O -1.374 4.880 2.609
C -1.283 -2.066 -2.823
H 1.515 -2.771 -0.904
H -2.121 -3.905 -2.578
C -0.251 4.713 3.445
O 0.194 -1.229 -0.503
H 3.173 -0.847 -4.678
H 1.832 4.186 3.347
H 4.293 -1.035 -3.312
C 1.615 0.657 1.390
H -1.557 -2.678 0.803
H 1.156 4.774 1.837
C -0.703 0.988 1.818
Cl 0.517 -4.042 -3.227
C 3.278 -0.769 -3.592
H -2.292 -0.409 -0.046
N -2.185 -2.990 -2.148
C 0.949 4.143 2.705
C 1.840 1.952 1.808
H -1.457 -1.067 -2.421
H -1.419 -2.026 -3.909
H -3.383 -1.071 1.171
C 0.175 -2.408 -2.544

COC[C@](Cl)(CN)CO[C@@H]1CC[C@@H](F)c2nc(CCO)ccc21, C16H24ClFN2O3

Rotational constants (GHz): 0.333, 0.131, 0.113

47
COC[C@](Cl)(CN)CO[C@@H]1CC[C@@H](F)c2nc(CCO)ccc21
H 0.300 -3.153 1.689
H -1.695 -1.967 2.595
C 1.940 -3.168 -0.458
O 0.071 -1.303 0.770
H 4.747 0.444 1.621
H -2.495 -1.913 0.184
F -4.237 0.648 1.297
C -3.424 -0.005 0.358
H -2.514 4.024 -4.232
Cl 3.098 -3.511 1.960
H -2.945 4.263 -1.864
H 3.435 1.394 0.894
H 3.599 1.315 2.664
H 1.019 -1.773 2.550
H 3.943 -1.362 0.375
H 3.036 -3.738 -2.080
C -1.031 0.755 0.601
C 3.705 0.753 1.740
H 3.769 -4.037 -0.659
C -0.715 -0.384 1.532
H 2.439 -0.602 -0.181
H -2.420 -0.383 2.826
C 2.910 -1.140 0.650
C -2.124 3.260 -3.556
C -0.033 1.663 0.253
C 0.822 -2.199 1.566
O 2.853 -0.366 1.826
H 1.398 -4.095 -0.242
H 1.294 -2.538 -1.070
H 0.428 3.402 -0.929
N 3.202 -3.362 -1.158
H 0.956 1.554 0.681
H -2.820 2.419 -3.535
N -2.570 1.896 -0.849
H -3.836 -1.852 1.329
C -2.284 0.917 0.019
H -0.092 -0.009 2.351
C -0.324 2.683 -0.633
C -1.989 3.830 -2.159
H -1.238 4.621 -2.171
C 2.148 -2.437 0.859
H -4.039 -0.152 -0.528
C -1.968 -1.044 2.084
H -0.915 2.357 -4.794
O -0.829 2.839 -3.971
C -2.964 -1.310 0.964
C -1.612 2.768 -1.165

COC[C@H](N)[C@]1(B(O)OCO)C[C@@H]1O, C7H16BNO5

Rotational constants (GHz): 0.805, 0.479, 0.341

30
COC[C@H](N)[C@]1(B(O)OCO)C[C@@H]1O
H -0.776 0.264 -1.615
H -0.077 -1.615 2.383
H -3.739 -0.454 0.163
C -3.273 -1.372 0.511
B -1.059 -0.516 0.138
H 2.398 0.321 0.582
O -4.049 -1.844 1.562
H 2.475 1.602 -1.353
C 0.349 -0.181 0.748
H 1.118 2.210 -0.367
O -1.453 -0.239 -1.129
O 0.609 1.151 -2.067
H 1.307 -1.225 -1.628
C 1.481 1.366 -0.964
H 2.184 -1.233 3.170
C 0.307 0.545 2.102
H 1.124 1.229 2.292
O -1.961 -1.111 0.978
H -0.129 2.029 -3.734
H -3.684 -2.684 1.847
N 2.018 -0.993 -0.946
C 0.560 2.269 -2.930
C 0.658 -0.899 2.041
H 2.160 -1.808 -0.363
H 1.549 2.472 -3.345
C 1.579 0.117 -0.109
H -3.217 -2.091 -0.309
H -0.652 0.830 2.507
O 1.991 -1.294 2.233
H 0.205 3.156 -2.399